# Calculated proton affinities (isolated molecules, 298.15 K, ±0.6 kcal/mol)

## C=CC(OCC=CS(C)=O)C(=C)C

ion formed: atom; proton affinity (kcal/mol)
- C=CC(OCC=CS(C)=[OH+])C(=C)C: O; 224.9

## C[Si](C)(C)C(CN)C[N+](=O)[O-]

- C[Si](C)(C)C(C[NH3+])C[N+](=O)[O-]: N; 224.5

## CCOC1(C#CSC)CC2CCCCC2CN1[Si](C)(C)C

- CCOC1(C#CSC)CC2CCCCC2C[NH+]1[Si](C)(C)C: N; 235.3
- CCOC1(C#C[SH+]C)CC2CCCCC2CN1[Si](C)(C)C: S; 189.2